Calculated bond strengths of CSC=CC(=O)CCCO (gas phase, 298.15 K, machine-learned potential, ±0.5 kcal/mol)

bond,radicals formed,bond dissociation enthalpy (kcal/mol)
C-S,[CH3] + O=C(C=C[S])CCCO,67.1
C-S,C[S] + [CH]=CC(=O)CCCO,87.2
C-C,[CH]=CSC + O=[C]CCCO,99.2
C-C,CSC=C[C]=O + [CH2]CCO,85.4
C-C,[CH2]C(=O)C=CSC + [CH2]CO,85.5
C-C,[CH2]CC(=O)C=CSC + [CH2]O,87.9
C-O,[CH2]CCC(=O)C=CSC + [OH],95.7
C-H,[CH2]SC=CC(=O)CCCO + [H],95.7
C-H,CS[C]=CC(=O)CCCO + [H],104.4
C-H,CSC=[C]C(=O)CCCO + [H],112.3
C-H,CSC=CC(=O)[CH]CCO + [H],90.9
C-H,CSC=CC(=O)C[CH]CO + [H],98.7
C-H,CSC=CC(=O)CC[CH]O + [H],92.5
O-H,CSC=CC(=O)CCC[O] + [H],105.9